## Computed isomers of C12H13NO (gas phase, 298.15 K, machine-learned potential, ±1 kJ/mol)

| isomer | enthalpy above the lowest of these (kJ/mol) |
| --- | --- |
| C#CCC/C(Cc1ccccc1)=N/O | 2.6 |
| C#CCC/C(Cc1ccccc1)=N\O | 0.0 |